## Enthalpies of isomers (calculated, isolated molecules, 298.15 K)

### C9H14O2S (±0.9 kJ/mol)

isomer: ΔH relative to the lowest isomer listed (kJ/mol)
C=C[C@@H](O/C=C\[S@@](C)=O)C(=C)C: 8
C=C[C@@H](O/C=C\[S@](C)=O)C(=C)C: 7
C=C[C@@H](O/C=C/[S@](C)=O)C(=C)C: 2
C=C[C@@H](O/C=C/[S@@](C)=O)C(=C)C: 0

### C15H24FN5O3 (±4 kJ/mol)

NCO/N=C/[C@@H]1N[C@@H](C#C[C@@]2(NCF)C[C@H]2O)[C@@H]2NCC[C@H]2CO1: 224
CCO[C@@H](Cc1cnn(/C=N\O)n1)[C@@]1(F)CC[C@@H]2CCC[C@@]21NO: 105
C[C@@](/C=N/O)(CCCO)[C@]1(NN)Nc2ncccc2C[C@@H](F)CO1: 0

### C3H4N4O2S (±1.9 kJ/mol)

O/N=C/CSc1nnon1: 262
C[C@@H](c1nnsn1)[N+](=O)[O-]: 162
N[C@@H](c1ncns1)[N+](=O)[O-]: 90
NS(=O)(=O)c1nccnn1: 6
NS(=O)(=O)c1cnncn1: 0

### C14H14N2O2 (±3 kJ/mol)

O=[N+]([O-])c1cccc(NCCc2ccccc2)c1: 266
C=C[C@@H](N/C=C/c1ccc(C#N)cc1)C(=O)OC: 126
O=C(NCc1ccccc1)NOc1ccccc1: 123
Cc1ccc(NC(=O)NOc2ccccc2)cc1: 109
O=C(N[C@@H]1CCOC1)c1ccc2ncccc2c1: 0

### C8H12O3 (±2 kJ/mol)

CO[C@@H]1CC[C@@H]([C@@H]2CO2)C1=O: 112
C#CCC[C@@H](COC)C(=O)O: 95
C=CCOC/C=C/OC(C)=O: 81
CC#CCC(=O)OCCCO: 74
COC(=O)/C=C/[C@@H](O)C1CC1: 59
CC(=O)O[C@@H](C=O)CC1CC1: 14
CC[C@@H](O)/C=C/C(=O)C(C)=O: 13
CC(=O)COC(=O)CC1CC1: 0

### C13H16O2 (±1 kJ/mol)

CC(=O)[C@@H]1CCC[C@@H](c2ccccc2)O1: 6
CC(=O)[C@@H]1CCC[C@H](c2ccccc2)O1: 0

### C6H6F3N (±0.8 kJ/mol)

C#CC/N=C\CC(F)(F)F: 12
C#CC/N=C/CC(F)(F)F: 0

### C14H26ClNO3 (±1.2 kJ/mol)

CCOC(=O)[C@@H]1C[C@@](NCO)(C(C)(C)C)CC[C@H]1Cl: 8
CCOC(=O)[C@@H]1C[C@@](NCO)(C(C)(C)C)CC[C@@H]1Cl: 7
CCOC(=O)[C@@H]1C[C@](NCO)(C(C)(C)C)CC[C@H]1Cl: 6
CCOC(=O)[C@@H]1C[C@](NCO)(C(C)(C)C)CC[C@@H]1Cl: 0